# Conformers, computed (isolated molecules, atoms numbered as in the SMILES, hydrogens last, from a machine-learned potential, ±0.4 kJ/mol)

## N=C(CS)OCCCl

{"conformer": "1", "shape": "N1-C2-C3-S4 -8°; C2-C3-S4-H12 -74°; N1-C2-O5-C6 -3°; C2-O5-C6-C7 -77°; O5-C6-C7-Cl8 -62°", "relative_energy_kj_per_mol": 0.0}
{"conformer": "2", "shape": "N1-C2-C3-S4 7°; C2-C3-S4-H12 73°; N1-C2-O5-C6 -1°; C2-O5-C6-C7 81°; O5-C6-C7-Cl8 176°", "relative_energy_kj_per_mol": 0.7}
{"conformer": "3", "shape": "N1-C2-C3-S4 -7°; C2-C3-S4-H12 -73°; N1-C2-O5-C6 -4°; C2-O5-C6-C7 81°; O5-C6-C7-Cl8 174°", "relative_energy_kj_per_mol": 0.8}
{"conformer": "4", "shape": "N1-C2-C3-S4 6°; C2-C3-S4-H12 74°; N1-C2-O5-C6 -1°; C2-O5-C6-C7 -177°; O5-C6-C7-Cl8 69°", "relative_energy_kj_per_mol": 1.4}
{"conformer": "5", "shape": "N1-C2-C3-S4 7°; C2-C3-S4-H12 72°; N1-C2-O5-C6 3°; C2-O5-C6-C7 178°; O5-C6-C7-Cl8 -67°", "relative_energy_kj_per_mol": 1.5}

## COC[C@@H]1C(=O)NC(=O)[C@H]1CF

{"conformer": "1", "shape": "C1-O2-C3-C4 -175°; O2-C3-C4-C5 65°; C8-C10-C11-F12 66°", "relative_energy_kj_per_mol": 0.0}
{"conformer": "2", "shape": "C1-O2-C3-C4 -180°; O2-C3-C4-C5 179°; C8-C10-C11-F12 64°", "relative_energy_kj_per_mol": 2.1}
{"conformer": "3", "shape": "C1-O2-C3-C4 -178°; O2-C3-C4-C5 62°; C8-C10-C11-F12 180°", "relative_energy_kj_per_mol": 2.1}
{"conformer": "4", "shape": "C1-O2-C3-C4 77°; O2-C3-C4-C5 178°; C8-C10-C11-F12 67°", "relative_energy_kj_per_mol": 6.6}